Conformers, computed (gas phase, atoms numbered as in the SMILES, hydrogens last, ±0.1 kcal/mol):

**C1C[C@H]2N[C@@H]2CCN1**

conformer	shape	energy above the lowest (kcal/mol)
1	differs in other angles	0.00
2	differs in other angles	1.35

**C=C/C=C(\NC(C)=O)C(=O)F**

conformer	shape	energy above the lowest (kcal/mol)
1	C1-C2-C3-C4 -179°; C3-C4-N5-C6 -54°; C4-N5-C6-C7 -169°; C3-C4-C9-O10 -175°	0.00
2	C1-C2-C3-C4 178°; C3-C4-N5-C6 54°; C4-N5-C6-C7 167°; C3-C4-C9-O10 173°	0.05
3	C1-C2-C3-C4 179°; C3-C4-N5-C6 56°; C4-N5-C6-C7 168°; C3-C4-C9-O10 -3°	1.97
4	C1-C2-C3-C4 -175°; C3-C4-N5-C6 68°; C4-N5-C6-C7 -5°; C3-C4-C9-O10 -4°	3.73
5	C1-C2-C3-C4 53°; C3-C4-N5-C6 51°; C4-N5-C6-C7 169°; C3-C4-C9-O10 177°	4.76

**C=C[C@H](N/C=C/CC)C1CC1**

conformer	shape	energy above the lowest (kcal/mol)
1	C1-C2-C3-N4 -124°; C2-C3-N4-C5 67°; C3-N4-C5-C6 143°; C5-C6-C7-C8 121°; C2-C3-C9-C10 -86°	0.00
2	C1-C2-C3-N4 -124°; C2-C3-N4-C5 67°; C3-N4-C5-C6 143°; C5-C6-C7-C8 -114°; C2-C3-C9-C10 -155°	0.03
3	C1-C2-C3-N4 13°; C2-C3-N4-C5 67°; C3-N4-C5-C6 9°; C5-C6-C7-C8 121°; C2-C3-C9-C10 -22°	0.63
4	C1-C2-C3-N4 5°; C2-C3-N4-C5 71°; C3-N4-C5-C6 8°; C5-C6-C7-C8 120°; C2-C3-C9-C10 -154°	0.65
5	C1-C2-C3-N4 134°; C2-C3-N4-C5 -64°; C3-N4-C5-C6 -141°; C5-C6-C7-C8 114°; C2-C3-C9-C10 -85°	0.98

**CC(=O)N[C@H]1CO[C@@H](C(=O)O)C1**

conformer	shape	energy above the lowest (kcal/mol)
1	C1-C2-N4-C5 174°; C2-N4-C5-C6 72°; O7-C8-C9-O10 163°; C8-C9-O11-H21 7°; hydrogen bond O11-H···O7 1.92 Å	0.00
2	C1-C2-N4-C5 -173°; C2-N4-C5-C6 94°; O7-C8-C9-O10 44°; C8-C9-O11-H21 -176°; hydrogen bond N4-H···O10 2.08 Å	0.98
3	C1-C2-N4-C5 -174°; C2-N4-C5-C6 78°; O7-C8-C9-O10 77°; C8-C9-O11-H21 178°; hydrogen bond N4-H···O10 2.07 Å	1.04
4	C1-C2-N4-C5 175°; C2-N4-C5-C6 171°; O7-C8-C9-O10 174°; C8-C9-O11-H21 -2°; hydrogen bond O11-H···O7 1.89 Å	1.60
5	C1-C2-N4-C5 172°; C2-N4-C5-C6 166°; O7-C8-C9-O10 -158°; C8-C9-O11-H21 179°	2.77

**O=[N+]([O-])[C@H]1Cc2nocc2C[C@H]1C(F)(F)F**

conformer	shape	energy above the lowest (kcal/mol)
1	O1-N2-C4-C5 -58°; C11-C12-C13-F14 -57°	0.00
2	O1-N2-C4-C5 179°; C11-C12-C13-F14 173°	0.50

**O=[N+]([O-])[C@H]1Cc2nocc2C[C@@H]1C(F)(F)F**

conformer	shape	energy above the lowest (kcal/mol)
1	O1-N2-C4-C5 172°; C11-C12-C13-F14 63°	0.00
2	O1-N2-C4-C5 -61°; C11-C12-C13-F14 54°	0.54